Bond dissociation enthalpies (computed, isolated molecules, 298.15 K, some bonds left out, from a machine-learned potential, ±0.018 eV)

**ON=Cc1ccco1**

| bond | radicals formed | bond dissociation enthalpy (eV) |
| --- | --- | --- |
| N-O | hydroxyl radical, [OH] + [N]=Cc1ccco1 | 2.785 |
| O-H | [O]N=Cc1ccco1 + hydrogen atom, [H] | 3.624 |
| C-H | ON=[C]c1ccco1 + hydrogen atom, [H] | 4.565 |
| C-H | ON=Cc1cc[c]o1 + hydrogen atom, [H] | 5.195 |
| C-H | ON=Cc1c[c]co1 + hydrogen atom, [H] | 5.205 |
| C-H | ON=Cc1[c]cco1 + hydrogen atom, [H] | 5.219 |
| C-C | [CH]=NO + [c]1ccco1 | 5.234 |

**ON=Cc1ccncc1**

| bond | radicals formed | bond dissociation enthalpy (eV) |
| --- | --- | --- |
| N-O | hydroxyl radical, [OH] + [N]=Cc1ccncc1 | 2.755 |
| O-H | [O]N=Cc1ccncc1 + hydrogen atom, [H] | 3.605 |
| C-H | ON=[C]c1ccncc1 + hydrogen atom, [H] | 4.522 |
| C-H | ON=Cc1c[c]ncc1 + hydrogen atom, [H] | 4.659 |
| C-C | [CH]=NO + [c]1ccncc1 | 4.813 |
| C-H | ON=Cc1[c]cncc1 + hydrogen atom, [H] | 4.927 |

**CC(=O)NC=O**

| bond | radicals formed | bond dissociation enthalpy (eV) |
| --- | --- | --- |
| C-C | methyl radical, [CH3] + O=[C]NC=O | 3.866 |
| C-H | CC(=O)N[C]=O + hydrogen atom, [H] | 4.084 |
| C-H | [CH2]C(=O)NC=O + hydrogen atom, [H] | 4.259 |
| C-N | CC([NH])=O + formyl radical, [CH]=O | 4.389 |
| C-N | acetyl radical, C[C]=O + [NH]C=O | 4.408 |
| N-H | CC(=O)[N]C=O + hydrogen atom, [H] | 5.030 |

**CC(C)(C)C=O**

| bond | radicals formed | bond dissociation enthalpy (eV) |
| --- | --- | --- |
| C-C | methyl radical, [CH3] + C[C](C)C=O | 3.311 |
| C-C | tert-butyl radical, C[C](C)C + formyl radical, [CH]=O | 3.519 |
| C-H | CC(C)(C)[C]=O + hydrogen atom, [H] | 3.865 |
| C-H | [CH2]C(C)(C)C=O + hydrogen atom, [H] | 4.405 |

**methyl formate, COC=O**

| bond | radicals formed | bond dissociation enthalpy (eV) |
| --- | --- | --- |
| C-O | methyl radical, [CH3] + [O]C=O | 3.912 |
| C-H | CO[C]=O + hydrogen atom, [H] | 4.310 |
| C-H | [CH2]OC=O + hydrogen atom, [H] | 4.324 |
| C-O | methoxy radical, C[O] + formyl radical, [CH]=O | 4.349 |

**CP(C)C=O**

| bond | radicals formed | bond dissociation enthalpy (eV) |
| --- | --- | --- |
| C-P | C[P]C + formyl radical, [CH]=O | 2.755 |
| C-P | methyl radical, [CH3] + C[P]C=O | 3.158 |
| C-H | CP(C)[C]=O + hydrogen atom, [H] | 3.560 |
| C-H | [CH2]P(C)C=O + hydrogen atom, [H] | 4.214 |

**CS(=O)C=O**

| bond | radicals formed | bond dissociation enthalpy (eV) |
| --- | --- | --- |
| C-S | C[S]=O + formyl radical, [CH]=O | 1.833 |
| C-S | methyl radical, [CH3] + O=C[S]=O | 2.239 |
| C-H | [CH2]S(=O)C=O + hydrogen atom, [H] | 4.345 |

**C[Si](C)(C)C=O**

| bond | radicals formed | bond dissociation enthalpy (eV) |
| --- | --- | --- |
| C-Si | C[Si](C)C + formyl radical, [CH]=O | 3.231 |
| C-H | C[Si](C)(C)[C]=O + hydrogen atom, [H] | 3.401 |
| C-Si | methyl radical, [CH3] + C[Si](C)C=O | 3.864 |
| C-H | [CH2][Si](C)(C)C=O + hydrogen atom, [H] | 4.357 |